Distorted molecules, computed positions (Å) and forces (eV/Å, ±0.009). Atoms in the order of the SMILES, hydrogens last

## C=C/C=C(/C(=O)O)C(F)F

Energy above the relaxed shape: 4.233 eV

atom x y z Fx Fy Fz
C1 -2.868 0.406 -0.373 -0.350 0.207 0.146
C2 -1.635 -0.070 -0.597 1.183 -0.099 0.254
C3 -0.521 0.324 0.242 3.928 -1.846 -1.114
C4 1.135 -0.217 0.069 -15.745 5.725 2.288
C5 1.815 0.364 1.027 4.142 0.948 2.504
O6 2.968 0.014 0.954 3.350 0.238 1.387
O7 1.381 1.221 1.971 -0.614 -0.180 -0.420
C8 1.201 -1.047 -0.959 4.135 -4.311 -4.206
F9 0.913 -0.550 -2.195 -0.421 0.268 0.186
F10 0.531 -2.229 -0.855 -0.445 0.195 0.181
H11 -3.060 1.097 0.437 -0.008 0.009 0.011
H12 -3.703 0.116 -0.992 -0.027 -0.007 -0.017
H13 -1.456 -0.759 -1.408 -0.004 0.002 -0.003
H14 -0.742 1.013 1.046 0.227 0.019 0.087
H15 2.158 1.440 2.502 0.053 -0.131 -0.149
H16 2.266 -1.248 -0.908 0.595 -1.039 -1.132

## O/C(=C\Oc1ccccc1)CCl

Energy above the relaxed shape: 2.608 eV

atom x y z Fx Fy Fz
O1 1.395 2.761 -0.566 6.154 2.089 -0.296
C2 0.165 2.536 -0.624 -3.667 -4.005 1.254
C3 -0.321 1.398 -0.063 -2.722 -0.367 0.377
O4 0.492 0.572 0.718 -0.248 -0.304 -1.105
C5 0.302 -0.836 0.585 1.089 4.016 2.233
C6 -0.359 -1.414 -0.396 -2.221 5.280 -4.820
C7 -0.506 -2.702 -0.400 -4.333 -5.054 -6.851
C8 -0.086 -3.537 0.489 3.310 4.065 5.702
C9 0.580 -2.919 1.599 1.589 -0.712 0.885
C10 0.810 -1.541 1.642 -0.041 -1.473 -0.143
C11 -0.633 3.463 -1.369 -4.295 -0.127 4.850
Cl12 -0.767 5.067 -0.381 0.040 -0.870 -0.740
H13 1.953 2.089 -0.153 -0.727 -0.037 0.066
H14 -1.450 1.164 -0.012 2.036 0.429 -0.222
H15 -0.822 -0.805 -1.295 1.179 -1.092 2.110
H16 -1.072 -3.271 -1.325 1.285 1.895 2.068
H17 -0.168 -4.493 0.520 -0.766 -5.912 -0.305
H18 1.112 -3.526 2.384 -0.985 0.468 -0.862
H19 1.391 -1.001 2.368 -0.023 -0.262 0.378
H20 -1.684 3.097 -1.496 1.034 0.385 0.261
H21 -0.261 3.708 -2.229 2.312 1.590 -4.839